Calculated positions (Å), relaxed molecules. Atoms in the order of the SMILES, hydrogens last

atom,x (Å),y (Å),z (Å)
O1,-2.659,-1.616,0.158
C2,-2.415,-0.447,0.283
C3,-1.213,0.028,1.098
C4,-0.058,0.303,0.189
C5,1.050,-0.435,0.224
C6,2.175,-0.234,-0.712
C7,2.043,-0.583,-2.132
O8,2.006,0.777,-1.698
N9,-1.605,1.289,1.812
O10,-1.558,1.287,3.029
O11,-1.962,2.224,1.110
H12,-3.009,0.345,-0.198
H13,-0.978,-0.706,1.861
H14,-0.165,1.106,-0.527
H15,1.161,-1.230,0.953
H16,3.166,-0.272,-0.276
H17,1.096,-0.976,-2.478
H18,2.923,-0.859,-2.699

Bonds of each atom but hydrogen, with their lengths:
O1: C2 1.201
C2: O1 1.201, C3 1.528, H12 1.101
C3: C2 1.528, C4 1.495, N9 1.501, H13 1.085
C4: C3 1.495, C5 1.332, H14 1.081
C5: C4 1.332, C6 1.477, H15 1.084
C6: C5 1.477, C7 1.468, O8 1.422, H16 1.083
C7: C6 1.468, O8 1.428, H17 1.082, H18 1.083
O8: C6 1.422, C7 1.428
N9: C3 1.501, O10 1.218, O11 1.222
O10: N9 1.218
O11: N9 1.222

Double bonds: O1=C2, C4=C5, N9=O10

SMILES: O=C[C@@H](/C=C/[C@H]1CO1)[N+](=O)[O-]


atom,x (Å),y (Å),z (Å)
C1,-0.399,2.010,1.712
C2,0.662,0.996,2.046
O3,1.785,1.319,2.361
C4,0.275,-0.469,1.950
C5,-0.185,-0.845,0.545
C6,0.937,-0.694,-0.480
C7,0.466,-0.862,-1.915
C8,-0.390,0.284,-2.382
O9,-0.639,1.280,-1.750
O10,-0.854,0.080,-3.627
N11,-0.528,-2.294,0.583
O12,-1.606,-2.546,0.098
H13,-1.345,1.754,2.190
H14,-0.070,2.995,2.025
H15,-0.566,2.010,0.633
H16,-0.537,-0.662,2.656
H17,1.137,-1.069,2.237
H18,-1.074,-0.291,0.244
H19,1.392,0.289,-0.359
H20,1.707,-1.434,-0.258
H21,-0.101,-1.783,-2.060
H22,1.315,-0.923,-2.597
H23,-1.381,0.856,-3.855

Bonds of each atom but hydrogen, with their lengths:
C1: C2 1.505, H13 1.090, H14 1.085, H15 1.092
C2: C1 1.505, O3 1.210, C4 1.518
O3: C2 1.210
C4: C2 1.518, C5 1.525, H16 1.093, H17 1.089
C5: C4 1.525, C6 1.527, N11 1.490, H18 1.090
C6: C5 1.527, C7 1.520, H19 1.090, H20 1.091
C7: C6 1.520, C8 1.505, H21 1.091, H22 1.091
C8: C7 1.505, O9 1.206, O10 1.344
O9: C8 1.206
O10: C8 1.344, H23 0.965
N11: C5 1.490, O12 1.209
O12: N11 1.209

Double bonds: C2=O3, C8=O9, N11=O12

SMILES: CC(=O)C[C@@H](CCC(=O)O)N=O